Molecules in contact, computed (isolated molecules, best geometry found, against the relaxed molecules far apart, from a machine-learned potential, ±0.004 eV)

pair: energy gained on contact (eV)
methyl formate (COC=O) with butane (CCCC): 0.108
hydrosulfide ([SH-]) with bromomethane (CBr): 0.465
F/C=C/Br with formaldehyde (C=O): 0.144